## Isomers of C15H21N3O3 (calculated, gas phase, 298.15 K, ±1.3 kJ/mol)

isomer                                   enthalpy above the lowest of these (kJ/mol)
CCOc1ccncc1/C(CC)=N\[C@@]1(/C=N/O)CCCO1  0
CCOc1ccncc1/C(CC)=N\[C@@]1(/C=N\O)CCCO1  6
CCOc1ccncc1/C(CC)=N/[C@@]1(/C=N/O)CCCO1  10
CCOc1ccncc1/C(CC)=N/[C@@]1(/C=N\O)CCCO1  12